Geometry, calculated (gas phase, Å, at the energy minimum)

44
C13H20ClN3O4S3
H 0.2018 -0.2314 5.3026
H -1.5014 -4.3131 -2.7783
H -1.5758 -3.9369 -4.5241
S 0.6148 -0.9145 3.1504
H -3.2817 0.4983 -0.3835
O -1.7868 0.5642 1.8620
N 4.3106 2.9608 0.9224
H -3.7772 -0.9804 -2.1264
S -1.2362 -1.6767 -0.7655
C 0.8556 2.3876 1.7580
C -1.1599 0.1115 -0.4068
H -2.8990 -4.8250 -3.7380
C -2.2001 -1.6634 -3.3753
O -0.3178 -2.0000 3.0988
C -0.9209 -1.6287 -2.5480
N 1.2800 1.1159 1.4550
O -2.8865 -2.8586 -3.3280
N 5.3827 2.0383 0.9266
H 4.5529 3.7508 1.4977
O 2.0109 -1.1651 3.3578
H 0.7382 1.1368 4.2870
H 5.2217 1.3183 1.6268
H -0.9503 0.5216 4.1493
H -0.2927 -2.4797 -2.7995
C 3.0429 2.4555 1.2205
H 1.8967 4.3064 1.7566
H 3.1545 0.2423 0.8975
C 1.9188 3.2396 1.6152
H -0.1628 2.5807 2.0462
H -0.2623 0.4928 -0.9026
H -3.9397 -0.5175 -3.8215
H -2.2732 1.9358 -0.4950
C -0.9286 0.2124 1.0899
Cl -1.6473 -1.3218 -5.0928
C -2.3805 0.9053 -0.8387
C 2.6285 1.1493 1.1324
H 5.4072 1.5883 0.0219
C -3.2373 -0.6112 -2.9971
H -0.3683 -0.7231 -2.7811
C 0.0868 0.2688 4.3431
S -2.6036 1.0330 -2.6276
H 0.9375 -0.8391 0.8811
C -2.1561 -4.0456 -3.6082
C 0.5040 -0.0826 1.5394

Structure: CO[C@@]1(Cl)CSC[C@@H](C(=O)[C@@H](n2ccc(NN)c2)S(C)(=O)=O)SC1

44
C13H20ClN3O4S3
H -3.5558 -1.2713 -0.5130
C -0.9457 -0.7304 -0.0674
H 3.5520 -3.1788 -1.4014
C -2.4631 3.1142 -1.2545
O -1.3159 -2.1063 2.8791
C 3.6412 -1.6066 0.1951
H 4.8454 0.4843 0.7975
N 5.4489 -0.2924 1.0563
Cl -2.7225 4.6453 -0.2669
O -0.9045 -3.5396 0.8959
H -1.0814 4.4347 -3.8909
C -3.4412 -0.2174 -0.2539
C 2.6289 -0.9361 0.8349
H 5.3619 -0.4309 2.0538
C -2.1540 -0.0599 0.5472
N 1.4237 -1.3930 0.3090
H 1.4466 -2.4497 3.2686
H 5.5509 -1.6081 -0.4285
C -3.7793 2.3552 -1.2238
H 0.2883 -0.3337 1.6620
H -0.4581 3.0421 -0.4652
S -1.6679 1.6401 0.9886
C -1.2927 2.3637 -0.6241
H -4.2802 0.0622 0.3824
C 1.0375 -3.2061 2.6056
H 0.8780 -2.8499 -1.1479
H -4.1830 2.3403 -0.2151
H 2.6419 -0.1831 1.6027
H -2.3128 -0.5026 1.5352
C -0.9961 4.0855 -2.8675
H -0.1609 3.3889 -2.7955
H -4.4749 2.8783 -1.8764
H -0.9855 1.5737 -1.3107
H -0.8334 4.9357 -2.2048
C 1.6815 -2.3598 -0.6307
H 1.7485 -3.4934 1.8348
O -0.8232 -0.9364 -1.2473
S -3.6080 0.6617 -1.8248
N 5.0152 -1.4754 0.4139
S -0.4310 -2.5840 1.8532
O -2.2316 3.4472 -2.5722
C 0.1676 -1.1233 0.9214
C 3.0390 -2.5125 -0.7293
H 0.7058 -4.0724 3.1747

Structure: CO[C@@]1(Cl)CSC[C@@H](C(=O)[C@H](n2ccc(NN)c2)S(C)(=O)=O)SC1

27
C8H12BClN2O3
C 2.9511 1.2147 -0.4267
O -3.1189 0.3975 1.6200
C 1.2692 -1.0640 -0.9560
O -3.4742 1.0924 -0.5790
H -1.0887 -0.1102 -1.8514
C -0.5689 0.6443 -1.2576
H 0.8922 -1.7383 -1.7252
O 1.5517 1.3523 -0.6264
C 0.1245 -2.2014 2.2393
H 2.3467 -1.2095 -0.9128
N -0.7292 -1.1568 2.0583
Cl 1.3952 0.5491 -3.1325
C -0.4185 -0.5907 0.8468
H 3.1699 0.4183 0.2843
H 3.2873 2.1625 -0.0193
C -1.0365 0.6085 0.2075
C 0.6215 -1.3295 0.3611
H -0.6276 1.5018 0.6992
H 0.0911 -2.8255 3.1151
H -0.7568 1.6238 -1.6990
N 0.9606 -2.3377 1.2356
B -2.6031 0.6987 0.3907
C 0.9279 0.3675 -1.3670
H -1.4970 -0.8785 2.6439
H -4.0720 0.5101 1.6447
H -3.0577 1.2762 -1.4214
H 3.4601 1.0245 -1.3721

Structure: CO[C@@]1(Cl)Cc2nc[nH]c2[C@H](B(O)O)C1

23
C7H10Cl2FNO2
O 2.4561 -0.1867 0.1728
C -2.4003 -1.8839 -0.9012
C 1.8375 0.1767 1.3807
H 0.5208 1.3506 -2.0954
H -1.7923 -2.5740 -0.3156
H 2.0270 -0.6180 2.1001
H 0.5486 -0.3418 -1.5989
F -0.0607 1.0974 2.3440
C -1.3502 -0.0235 0.0599
H -0.9234 -1.2006 1.7898
C 0.7398 0.6762 -1.2694
H -3.3562 -1.7116 -0.4083
Cl -2.8272 0.6500 0.8607
C -0.1820 1.0010 -0.0942
N -0.5030 -0.7542 0.9863
Cl -0.5439 2.7155 -0.0303
H 2.8504 0.5285 -1.6707
O -1.7062 -0.6560 -1.0910
H 2.2568 1.1134 1.7639
C 0.3451 0.3851 1.2313
H 2.4364 1.7765 -0.4805
H -2.5637 -2.2913 -1.8924
C 2.1908 0.7708 -0.8416

Structure: CO[C@@]1(Cl)N[C@@]2(F)COCC[C@]21Cl

23
C7H10Cl2FNO2
Cl -1.5618 -1.3217 1.1916
H 2.8555 1.8465 1.3264
C -0.2835 1.0992 1.1285
H 1.1653 -1.8933 0.5625
H 1.8467 1.6571 2.7842
C -0.9020 0.5251 -0.7525
H 1.5414 -0.5950 -0.5984
H -0.6088 -2.7652 -0.8034
C -1.6823 -0.3274 -1.7157
H -2.5172 -0.8172 -1.2152
H -1.2980 2.4878 -0.0946
C -0.3229 -0.3110 0.4050
Cl -0.8041 1.1892 2.8423
H -2.0348 0.2338 -2.5770
C 1.9787 1.3644 1.7448
C 0.0319 -2.0198 -1.2767
N -1.3198 1.5185 0.1957
H 2.0912 0.2811 1.6860
H 0.7742 -2.5338 -1.8818
C 0.7482 -1.2044 -0.1707
F 0.1513 1.0395 -1.5180
O -0.7269 -1.2602 -2.2196
O 0.8777 1.8069 0.9563

Structure: CO[C@@]1(Cl)N[C@]2(F)COCC[C@]21Cl

27
C8H14ClNO2S
H -0.9620 -3.5949 -0.6713
H -2.4519 -1.4343 -1.3487
Cl 1.4924 2.6742 1.8804
S 0.2187 -2.3175 1.0091
C 3.3213 0.9342 0.1025
H -1.6767 0.8086 1.5667
H -2.9784 0.2418 0.5145
H 0.0515 2.8685 -0.4841
O 0.8703 0.2918 1.2296
H -0.7779 -1.5612 -1.8976
H 1.0491 -0.7053 -0.5467
H 3.9729 0.9213 -0.7647
N -0.1394 1.9796 -0.0442
H -1.7009 1.4764 -1.3145
C -1.1934 -2.6998 -0.1012
O 2.0758 1.4525 -0.3608
H -0.1404 0.8182 -1.8486
H -2.0682 -2.8960 0.5145
H -2.1208 -0.8953 1.5649
H 3.7385 1.5800 0.8730
C -2.0059 -0.0136 0.9382
C -1.4151 -1.4800 -1.0143
C 1.0576 1.5124 0.5742
H 3.2031 -0.0736 0.4968
C 0.3640 -0.6574 0.3041
C -1.0166 -0.2593 -0.1978
C -0.7674 1.0286 -0.9741

Structure: CO[C@@]1(Cl)NC[C@@]2(C)CCS[C@@H]2O1